**Conformers (calculated, isolated molecules, atoms numbered as in the SMILES, hydrogens last, machine-learned potential, ±0.004 eV)**

CC(C)/C(Cc1ccc([N+](=O)[O-])cc1)=N\O

conformer: shape | energy above the lowest (eV)
1: C1-C2-C4-C5 95°; C2-C4-C5-C6 -70°; C4-C5-C6-C7 -58°; C8-C9-N10-O11 179°; C4-N15-O16-H30 -177° | 0.000
2: C1-C2-C4-C5 -119°; C2-C4-C5-C6 -65°; C4-C5-C6-C7 -67°; C8-C9-N10-O11 179°; C4-N15-O16-H30 -179° | 0.050
3: C1-C2-C4-C5 116°; C2-C4-C5-C6 -65°; C4-C5-C6-C7 -61°; C8-C9-N10-O11 179°; C4-N15-O16-H30 -179° | 0.050

CC(C)/C(Cc1ccco1)=N/O

1: C1-C2-C4-C5 -68°; C2-C4-C5-C6 -93°; C4-C5-C6-C7 -57°; C4-N11-O12-H25 177° | 0.000
2: C1-C2-C4-C5 -55°; C2-C4-C5-C6 94°; C4-C5-C6-C7 33°; C4-N11-O12-H25 -177° | 0.002
3: C1-C2-C4-C5 -55°; C2-C4-C5-C6 97°; C4-C5-C6-C7 26°; C4-N11-O12-H25 -178° | 0.002

CC(C)/C(Cc1cccs1)=N\O

1: C1-C2-C4-C5 -32°; C2-C4-C5-C6 -68°; C4-C5-C6-C7 117°; C4-N11-O12-H25 -178° | 0.000
2: C1-C2-C4-C5 -32°; C2-C4-C5-C6 81°; C4-C5-C6-C7 41°; C4-N11-O12-H25 -180° | 0.032
3: C1-C2-C4-C5 -115°; C2-C4-C5-C6 -64°; C4-C5-C6-C7 -55°; C4-N11-O12-H25 -179° | 0.060
4: C1-C2-C4-C5 -119°; C2-C4-C5-C6 -66°; C4-C5-C6-C7 -67°; C4-N11-O12-H25 180° | 0.061
5: C1-C2-C4-C5 -62°; C2-C4-C5-C6 -81°; C4-C5-C6-C7 -46°; C4-N11-O12-H25 -179° | 0.063